# Computed bond dissociation enthalpies of O=C(CC1CC1)NCS (gas phase, 298.15 K, ±0.02 eV)

bond: radicals formed, bond dissociation enthalpy (eV)
C-H: O=C(CC1[CH]C1)NCS + hydrogen atom ([H]), 4.733
N-H: O=C(CC1CC1)[N]CS + hydrogen atom ([H]), 4.693
C-H: O=C(C[C]1CC1)NCS + hydrogen atom ([H]), 4.610
C-N: O=[C]CC1CC1 + [NH]CS, 4.220
C-C: [CH2]C(=O)NCS + [CH]1CC1, 4.145
C-H: O=C(CC1CC1)N[CH]S + hydrogen atom ([H]), 4.054
C-N: [NH]C(=O)CC1CC1 + [CH2]S, 3.960
C-H: O=C([CH]C1CC1)NCS + hydrogen atom ([H]), 3.955
S-H: O=C(CC1CC1)NC[S] + hydrogen atom ([H]), 3.839
C-C: O=[C]NCS + [CH2]C1CC1, 3.764
C-S: [CH2]NC(=O)CC1CC1 + sulfanyl radical ([SH]), 2.998